Conformers, calculated (gas phase, atoms numbered as in the SMILES, hydrogens last, ±0.004 eV):

C[C@@H](C[S@](C)=O)OC(=O)Cc1ccc(F)cc1:

| conformer | shape | ΔE (eV) |
| --- | --- | --- |
| 1 | C1-C2-C3-S4 76°; C2-C3-S4-C5 -169°; C1-C2-O7-C8 169°; C2-O7-C8-O9 -9°; O7-C8-C10-C11 -167° | 0.000 |
| 2 | C1-C2-C3-S4 72°; C2-C3-S4-C5 -170°; C1-C2-O7-C8 166°; C2-O7-C8-O9 -10°; O7-C8-C10-C11 21° | 0.006 |
| 3 | C1-C2-C3-S4 -176°; C2-C3-S4-C5 173°; C1-C2-O7-C8 78°; C2-O7-C8-O9 2°; O7-C8-C10-C11 72° | 0.034 |
| 4 | C1-C2-C3-S4 -179°; C2-C3-S4-C5 170°; C1-C2-O7-C8 78°; C2-O7-C8-O9 -1°; O7-C8-C10-C11 60° | 0.040 |
| 5 | C1-C2-C3-S4 74°; C2-C3-S4-C5 -170°; C1-C2-O7-C8 167°; C2-O7-C8-O9 -7°; O7-C8-C10-C11 72° | 0.042 |

C[C@@H](C[S@](C)=O)OC(=O)Cc1cccs1:

| conformer | shape | ΔE (eV) |
| --- | --- | --- |
| 1 | C1-C2-C3-S4 -78°; C2-C3-S4-C5 -178°; C1-C2-O7-C8 161°; C2-O7-C8-O9 -5°; O7-C8-C10-C11 -82° | 0.000 |
| 2 | C1-C2-C3-S4 -177°; C2-C3-S4-C5 172°; C1-C2-O7-C8 79°; C2-O7-C8-O9 2°; O7-C8-C10-C11 77° | 0.003 |
| 3 | C1-C2-C3-S4 -179°; C2-C3-S4-C5 173°; C1-C2-O7-C8 89°; C2-O7-C8-O9 -10°; O7-C8-C10-C11 -58° | 0.004 |
| 4 | C1-C2-C3-S4 74°; C2-C3-S4-C5 -169°; C1-C2-O7-C8 169°; C2-O7-C8-O9 -10°; O7-C8-C10-C11 -159° | 0.007 |
| 5 | C1-C2-C3-S4 -176°; C2-C3-S4-C5 171°; C1-C2-O7-C8 80°; C2-O7-C8-O9 -3°; O7-C8-C10-C11 152° | 0.042 |

C[C@@H](CS)OC(=O)CC(=O)O:

| conformer | shape | ΔE (eV) |
| --- | --- | --- |
| 1 | C1-C2-C3-S4 -69°; C2-C3-S4-H18 -72°; C1-C2-O5-C6 154°; C2-O5-C6-O7 5°; O5-C6-C8-C9 76° | 0.000 |
| 2 | C1-C2-C3-S4 57°; C2-C3-S4-H18 66°; C1-C2-O5-C6 155°; C2-O5-C6-O7 0°; O5-C6-C8-C9 -180°; hydrogen bond O11-H···O7 1.74 Å | 0.006 |
| 3 | C1-C2-C3-S4 -70°; C2-C3-S4-H18 75°; C1-C2-O5-C6 82°; C2-O5-C6-O7 0°; O5-C6-C8-C9 -180°; hydrogen bond O11-H···O7 1.74 Å | 0.008 |
| 4 | C1-C2-C3-S4 62°; C2-C3-S4-H18 -73°; C1-C2-O5-C6 160°; C2-O5-C6-O7 -1°; O5-C6-C8-C9 175°; hydrogen bond O11-H···O7 1.75 Å | 0.018 |
| 5 | C1-C2-C3-S4 57°; C2-C3-S4-H18 63°; C1-C2-O5-C6 156°; C2-O5-C6-O7 0°; O5-C6-C8-C9 176° | 0.034 |

C[C@@H](CS)OC(=O)CC(C)(C)C:

| conformer | shape | ΔE (eV) |
| --- | --- | --- |
| 1 | C1-C2-C3-S4 -176°; C2-C3-S4-H19 -62°; C1-C2-O5-C6 82°; C2-O5-C6-O7 1°; O5-C6-C8-C9 101° | 0.000 |
| 2 | C1-C2-C3-S4 -175°; C2-C3-S4-H19 -62°; C1-C2-O5-C6 83°; C2-O5-C6-O7 0°; O5-C6-C8-C9 -176° | 0.019 |
| 3 | C1-C2-C3-S4 -70°; C2-C3-S4-H19 75°; C1-C2-O5-C6 156°; C2-O5-C6-O7 2°; O5-C6-C8-C9 100° | 0.025 |
| 4 | C1-C2-C3-S4 59°; C2-C3-S4-H19 62°; C1-C2-O5-C6 77°; C2-O5-C6-O7 2°; O5-C6-C8-C9 78° | 0.026 |
| 5 | C1-C2-C3-S4 -69°; C2-C3-S4-H19 -71°; C1-C2-O5-C6 157°; C2-O5-C6-O7 1°; O5-C6-C8-C9 -177° | 0.026 |

C[C@@H](CS)OC(=O)CC(F)F:

| conformer | shape | ΔE (eV) |
| --- | --- | --- |
| 1 | C1-C2-C3-S4 -175°; C2-C3-S4-H18 -65°; C1-C2-O5-C6 83°; C2-O5-C6-O7 -1°; O5-C6-C8-C9 151° | 0.000 |
| 2 | C1-C2-C3-S4 -69°; C2-C3-S4-H18 -71°; C1-C2-O5-C6 157°; C2-O5-C6-O7 0°; O5-C6-C8-C9 150° | 0.011 |
| 3 | C1-C2-C3-S4 57°; C2-C3-S4-H18 62°; C1-C2-O5-C6 82°; C2-O5-C6-O7 0°; O5-C6-C8-C9 151° | 0.031 |
| 4 | C1-C2-C3-S4 -67°; C2-C3-S4-H18 -68°; C1-C2-O5-C6 83°; C2-O5-C6-O7 2°; O5-C6-C8-C9 -148° | 0.033 |
| 5 | C1-C2-C3-S4 -69°; C2-C3-S4-H18 74°; C1-C2-O5-C6 82°; C2-O5-C6-O7 0°; O5-C6-C8-C9 150° | 0.035 |

C[C@@H](CS)OC(=O)CCO:

| conformer | shape | ΔE (eV) |
| --- | --- | --- |
| 1 | C1-C2-C3-S4 -70°; C2-C3-S4-H17 -72°; C1-C2-O5-C6 157°; C2-O5-C6-O7 2°; O5-C6-C8-C9 -170°; hydrogen bond O10-H···O7 2.13 Å | 0.000 |
| 2 | C1-C2-C3-S4 175°; C2-C3-S4-H17 60°; C1-C2-O5-C6 132°; C2-O5-C6-O7 -7°; O5-C6-C8-C9 166°; hydrogen bond O10-H···O7 2.12 Å | 0.028 |
| 3 | C1-C2-C3-S4 61°; C2-C3-S4-H17 74°; C1-C2-O5-C6 162°; C2-O5-C6-O7 -4°; O5-C6-C8-C9 -54° | 0.055 |
| 4 | C1-C2-C3-S4 67°; C2-C3-S4-H17 -171°; C1-C2-O5-C6 162°; C2-O5-C6-O7 -4°; O5-C6-C8-C9 168°; hydrogen bond O10-H···O7 2.12 Å | 0.072 |
| 5 | C1-C2-C3-S4 -175°; C2-C3-S4-H17 -53°; C1-C2-O5-C6 93°; C2-O5-C6-O7 -4°; O5-C6-C8-C9 -111° | 0.078 |